**Computed conformers (gas phase, atoms numbered as in the SMILES, hydrogens last, ±0.004 eV)**

CC(=O)CC(=O)CP(=O)(O)O:

conformer: shape | relative energy (eV)
1: C1-C2-C4-C5 168°; C2-C4-C5-O6 93°; C4-C5-C7-P8 52°; C5-C7-P8-O9 -62°; C7-P8-O10-H19 140°; hydrogen bond O11-H···O3 1.89 Å | 0.000
2: C1-C2-C4-C5 -89°; C2-C4-C5-O6 110°; C4-C5-C7-P8 126°; C5-C7-P8-O9 -176°; C7-P8-O10-H19 -33°; hydrogen bond O10-H···O6 1.91 Å | 0.124
3: C1-C2-C4-C5 -178°; C2-C4-C5-O6 119°; C4-C5-C7-P8 -117°; C5-C7-P8-O9 65°; C7-P8-O10-H19 40°; hydrogen bond O10-H···O6 1.98 Å | 0.138
4: C1-C2-C4-C5 174°; C2-C4-C5-O6 -113°; C4-C5-C7-P8 132°; C5-C7-P8-O9 -179°; C7-P8-O10-H19 -35°; hydrogen bond O10-H···O6 1.90 Å | 0.149

CC(=O)CC(=O)Cc1ccc(N)cc1:

1: C1-C2-C4-C5 -157°; C2-C4-C5-O6 -130°; C4-C5-C7-C8 36°; C5-C7-C8-C9 71°; C10-C11-N12-H24 156° | 0.000
2: C1-C2-C4-C5 149°; C2-C4-C5-O6 135°; C4-C5-C7-C8 -33°; C5-C7-C8-C9 113°; C10-C11-N12-H24 156° | 0.001
3: C1-C2-C4-C5 81°; C2-C4-C5-O6 -134°; C4-C5-C7-C8 -88°; C5-C7-C8-C9 119°; C10-C11-N12-H24 157° | 0.003
4: C1-C2-C4-C5 167°; C2-C4-C5-O6 -104°; C4-C5-C7-C8 71°; C5-C7-C8-C9 68°; C10-C11-N12-H24 -27° | 0.048

CC(=O)CC(=O)Cc1ccc([N+](=O)[O-])cc1:

1: C1-C2-C4-C5 99°; C2-C4-C5-O6 -105°; C4-C5-C7-C8 61°; C5-C7-C8-C9 -102°; C10-C11-N12-O13 180° | 0.000
2: C1-C2-C4-C5 94°; C2-C4-C5-O6 -98°; C4-C5-C7-C8 72°; C5-C7-C8-C9 70°; C10-C11-N12-O13 -1° | 0.004
3: C1-C2-C4-C5 -173°; C2-C4-C5-O6 -122°; C4-C5-C7-C8 37°; C5-C7-C8-C9 76°; C10-C11-N12-O13 2° | 0.011
4: C1-C2-C4-C5 -172°; C2-C4-C5-O6 117°; C4-C5-C7-C8 -40°; C5-C7-C8-C9 103°; C10-C11-N12-O13 180° | 0.014
5: C1-C2-C4-C5 -166°; C2-C4-C5-O6 116°; C4-C5-C7-C8 -40°; C5-C7-C8-C9 -75°; C10-C11-N12-O13 -179° | 0.014

CC(=O)CCC(=O)CB(O)O:

1: C1-C2-C4-C5 170°; C2-C4-C5-C6 -66°; C4-C5-C6-O7 -17°; C5-C6-C8-B9 152°; C6-C8-B9-O10 19°; hydrogen bond O10-H···O7 1.89 Å | 0.000
2: C1-C2-C4-C5 163°; C2-C4-C5-C6 -66°; C4-C5-C6-O7 -8°; C5-C6-C8-B9 -136°; C6-C8-B9-O10 152°; hydrogen bond O11-H···O7 1.95 Å | 0.011
3: C1-C2-C4-C5 171°; C2-C4-C5-C6 -65°; C4-C5-C6-O7 -20°; C5-C6-C8-B9 148°; C6-C8-B9-O10 21°; hydrogen bond O10-H···O7 1.91 Å | 0.131

CC(=O)CCC(=O)CC(F)(F)F:

1: C1-C2-C4-C5 -176°; C2-C4-C5-C6 63°; C4-C5-C6-O7 33°; C5-C6-C8-C9 -61°; C6-C8-C9-F10 67° | 0.000
2: C1-C2-C4-C5 178°; C2-C4-C5-C6 -64°; C4-C5-C6-O7 -39°; C5-C6-C8-C9 172°; C6-C8-C9-F10 62° | 0.027
3: C1-C2-C4-C5 -168°; C2-C4-C5-C6 66°; C4-C5-C6-O7 14°; C5-C6-C8-C9 82°; C6-C8-C9-F10 -65° | 0.063

CC(=O)CCC(=O)C[C@@H]1CO1:

1: C1-C2-C4-C5 -154°; C2-C4-C5-C6 64°; C4-C5-C6-O7 2°; C5-C6-C8-C9 76°; C6-C8-C9-C10 13° | 0.000
2: C1-C2-C4-C5 -177°; C2-C4-C5-C6 63°; C4-C5-C6-O7 35°; C5-C6-C8-C9 -179°; C6-C8-C9-C10 -92° | 0.008
3: C1-C2-C4-C5 -173°; C2-C4-C5-C6 63°; C4-C5-C6-O7 32°; C5-C6-C8-C9 -177°; C6-C8-C9-C10 -96° | 0.009
4: C1-C2-C4-C5 153°; C2-C4-C5-C6 -67°; C4-C5-C6-O7 -2°; C5-C6-C8-C9 98°; C6-C8-C9-C10 34° | 0.010